Calculated acidities (gas phase, 298.15 K, ±0.02 eV):

**O=C1CC(S)CO1**

ion formed: atom | deprotonation enthalpy (eV)
O=C1CC([S-])CO1: S | 14.612
O=C1[CH-]C(S)CO1: C | 15.494

**O=C1CC(c2ccc(C(F)(F)F)cc2)CO1**

O=C1[CH-]C(c2ccc(C(F)(F)F)cc2)CO1: C | 15.465

**O=C1CC(c2ccc(Cl)cc2)CO1**

O=C1[CH-]C(c2ccc(Cl)cc2)CO1: C | 15.569

**O=C1CC(c2ccc(F)cc2)CO1**

O=C1[CH-]C(c2ccc(F)cc2)CO1: C | 15.616

**O=C1CC(c2cccs2)CO1**

O=C1[CH-]C(c2cccs2)CO1: C | 15.650

**O=C1CC(c2ccncc2)CO1**

O=C1[CH-]C(c2ccncc2)CO1: C | 15.529

**O=C1CCCO1**

O=C1[CH-]CCO1: C | 16.040

**O=C1OCC(B(O)O)C1O**

O=C1OCC(B([O-])O)C1O: O | 14.638
O=C1OCC(B(O)O)[C-]1O: C | 15.789